**Enthalpies of isomers of C12H24O2, computed (gas phase, 298.15 K, from a machine-learned potential, ±1 kJ/mol)**

| isomer | ΔH relative to the lowest isomer listed (kJ/mol) |
| --- | --- |
| CO[C@@H]1CCCOC[C@H]1[C@H](C)C(C)C | 0 |
| CO[C@@H]1CCCOC[C@H]1[C@@H](C)C(C)C | 5 |
| CO[C@@H]1CCCOC[C@@H]1[C@H](C)C(C)C | 7 |
| CO[C@@H]1CCCOC[C@@H]1[C@@H](C)C(C)C | 10 |